Computed conformers (gas phase, atoms numbered as in the SMILES, hydrogens last, ±0.1 kcal/mol):

Oc1ccccc1CCc1cccc2c3c(cnc12)CCOC3:

conformer	shape	relative energy (kcal/mol)
1	H24-O1-C2-C3 172°; C6-C7-C8-C9 -105°; C7-C8-C9-C10 -159°; C8-C9-C10-C11 -107°; hydrogen bond O1-H···N18 1.89 Å	0.00
2	H24-O1-C2-C3 -168°; C6-C7-C8-C9 80°; C7-C8-C9-C10 47°; C8-C9-C10-C11 -110°; hydrogen bond O1-H···N18 2.17 Å	4.09
3	H24-O1-C2-C3 -171°; C6-C7-C8-C9 82°; C7-C8-C9-C10 50°; C8-C9-C10-C11 -110°; hydrogen bond O1-H···N18 2.22 Å	4.09
4	H24-O1-C2-C3 -169°; C6-C7-C8-C9 81°; C7-C8-C9-C10 48°; C8-C9-C10-C11 -110°; hydrogen bond O1-H···N18 2.19 Å	4.30
5	H24-O1-C2-C3 2°; C6-C7-C8-C9 99°; C7-C8-C9-C10 -61°; C8-C9-C10-C11 100°	5.55

COC(=O)/C(O)=C/C(=O)Cc1cccs1:

conformer	shape	relative energy (kcal/mol)
1	C1-O2-C3-O4 0°; O2-C3-C5-O6 1°; C3-C5-O6-H19 180°; C5-C7-C8-O9 0°; C7-C8-C10-C11 59°; hydrogen bond O6-H···O9 1.69 Å	0.00
2	C1-O2-C3-O4 0°; O2-C3-C5-O6 -2°; C3-C5-O6-H19 -180°; C5-C7-C8-O9 0°; C7-C8-C10-C11 -63°; hydrogen bond O6-H···O9 1.69 Å	0.22
3	C1-O2-C3-O4 0°; O2-C3-C5-O6 -2°; C3-C5-O6-H19 -180°; C5-C7-C8-O9 -1°; C7-C8-C10-C11 -72°; hydrogen bond O6-H···O9 1.69 Å	0.25
4	C1-O2-C3-O4 0°; O2-C3-C5-O6 178°; C3-C5-O6-H19 180°; C5-C7-C8-O9 0°; C7-C8-C10-C11 -54°; hydrogen bond O6-H···O9 1.69 Å	0.75
5	C1-O2-C3-O4 -1°; O2-C3-C5-O6 176°; C3-C5-O6-H19 180°; C5-C7-C8-O9 0°; C7-C8-C10-C11 -67°; hydrogen bond O6-H···O9 1.69 Å	0.93

CCOC(=O)COS(=O)(=O)O:

conformer	shape	relative energy (kcal/mol)
1	C1-C2-O3-C4 -176°; C2-O3-C4-O5 -2°; O3-C4-C6-O7 172°; C4-C6-O7-S8 72°; C6-O7-S8-O9 16°; hydrogen bond O11-H···O5 1.76 Å	0.00
2	C1-C2-O3-C4 -82°; C2-O3-C4-O5 -3°; O3-C4-C6-O7 172°; C4-C6-O7-S8 72°; C6-O7-S8-O9 16°; hydrogen bond O11-H···O5 1.76 Å	0.01
3	C1-C2-O3-C4 84°; C2-O3-C4-O5 0°; O3-C4-C6-O7 170°; C4-C6-O7-S8 73°; C6-O7-S8-O9 16°; hydrogen bond O11-H···O5 1.76 Å	0.13
4	C1-C2-O3-C4 82°; C2-O3-C4-O5 3°; O3-C4-C6-O7 -161°; C4-C6-O7-S8 -96°; C6-O7-S8-O9 179°; hydrogen bond O11-H···O5 1.80 Å	2.82
5	C1-C2-O3-C4 84°; C2-O3-C4-O5 -2°; O3-C4-C6-O7 162°; C4-C6-O7-S8 95°; C6-O7-S8-O9 49°; hydrogen bond O11-H···O5 1.79 Å	2.84

Clc1cccc(CCc2ccccc2)c1:

conformer	shape	relative energy (kcal/mol)
1	C5-C6-C7-C8 84°; C6-C7-C8-C9 61°; C7-C8-C9-C10 81°	0.00
2	C5-C6-C7-C8 92°; C6-C7-C8-C9 -64°; C7-C8-C9-C10 -83°	0.06
3	C5-C6-C7-C8 99°; C6-C7-C8-C9 -62°; C7-C8-C9-C10 93°	0.07
4	C5-C6-C7-C8 -90°; C6-C7-C8-C9 180°; C7-C8-C9-C10 -88°	0.81

CCC[C@H](Br)OC(F)(F)F:

conformer	shape	relative energy (kcal/mol)
1	C1-C2-C3-C4 178°; C2-C3-C4-Br5 -175°; C3-C4-O6-C7 -144°; C4-O6-C7-F8 -178°	0.00
2	C1-C2-C3-C4 65°; C2-C3-C4-Br5 -175°; C3-C4-O6-C7 -145°; C4-O6-C7-F8 -56°	0.23
3	C1-C2-C3-C4 -174°; C2-C3-C4-Br5 -63°; C3-C4-O6-C7 -142°; C4-O6-C7-F8 -58°	0.33
4	C1-C2-C3-C4 -56°; C2-C3-C4-Br5 -59°; C3-C4-O6-C7 -143°; C4-O6-C7-F8 -58°	0.39
5	C1-C2-C3-C4 -79°; C2-C3-C4-Br5 -171°; C3-C4-O6-C7 -145°; C4-O6-C7-F8 -57°	1.63

C/C(=C/CCO)CF:

conformer	shape	relative energy (kcal/mol)
1	C2-C3-C4-C5 -91°; C3-C4-C5-O6 69°; C4-C5-O6-H17 -59°; C1-C2-C7-F8 -69°	0.00
2	C2-C3-C4-C5 -90°; C3-C4-C5-O6 67°; C4-C5-O6-H17 -176°; C1-C2-C7-F8 52°	1.01
3	C2-C3-C4-C5 125°; C3-C4-C5-O6 63°; C4-C5-O6-H17 -176°; C1-C2-C7-F8 62°	1.77
4	C2-C3-C4-C5 -104°; C3-C4-C5-O6 -174°; C4-C5-O6-H17 -179°; C1-C2-C7-F8 -56°	1.78
5	C2-C3-C4-C5 98°; C3-C4-C5-O6 178°; C4-C5-O6-H17 -65°; C1-C2-C7-F8 -57°	1.88